Bond dissociation enthalpies (calculated, gas phase, 298.15 K, from a machine-learned potential, ±2 kJ/mol)

O=C(O)C1CCCCC2CCCOC21

bond,radicals formed,bond dissociation enthalpy (kJ/mol)
C-O,O=[C]C1CCCCC2CCCOC12 + [OH],460
C-C,O=[C]O + [CH]1CCCCC2CCCOC12,377
O-H,[O]C(=O)C1CCCCC2CCCOC21 + [H],456
C-H,O=C(O)[C]1CCCCC2CCCOC12 + [H],380
C-H,O=C(O)C1[CH]CCCC2CCCOC21 + [H],404
C-H,O=C(O)C1C[CH]CCC2CCCOC21 + [H],401
C-H,O=C(O)C1CC[CH]CC2CCCOC21 + [H],409
C-H,O=C(O)C1CCC[CH]C2CCCOC21 + [H],405
C-H,O=C(O)C1CCCC[C]2CCCOC21 + [H],403
C-H,O=C(O)C1CCCCC2[CH]CCOC21 + [H],418
C-H,O=C(O)C1CCCCC2C[CH]COC21 + [H],422
C-H,O=C(O)C1CCCCC2CC[CH]OC21 + [H],404
C-H,O=C(O)C1CCCCC2CCCO[C]21 + [H],397

O=C(O)C1CCCCCC2NCCC21F

bond,radicals formed,bond dissociation enthalpy (kJ/mol)
C-O,O=[C]C1CCCCCC2NCCC12F + [OH],455
C-C,O=[C]O + FC12[CH]CCCCCC1NCC2,362
C-F,O=C(O)C1CCCCCC2NCC[C]21 + [F],464
O-H,[O]C(=O)C1CCCCCC2NCCC21F + [H],456
C-H,O=C(O)[C]1CCCCCC2NCCC12F + [H],362
C-H,O=C(O)C1[CH]CCCCC2NCCC21F + [H],397
C-H,O=C(O)C1C[CH]CCCC2NCCC21F + [H],397
C-H,O=C(O)C1CC[CH]CCC2NCCC21F + [H],405
C-H,O=C(O)C1CCC[CH]CC2NCCC21F + [H],400
C-H,O=C(O)C1CCCC[CH]C2NCCC21F + [H],402
C-H,O=C(O)C1CCCCC[C]2NCCC21F + [H],369
N-H,O=C(O)C1CCCCCC2[N]CCC21F + [H],392
C-H,O=C(O)C1CCCCCC2N[CH]CC21F + [H],390
C-H,O=C(O)C1CCCCCC2NC[CH]C21F + [H],414